Distorted molecules: calculated positions (bohr) and forces (hartree/bohr, ±0.00018); atoms in the order of the SMILES, hydrogens last

O=C1NC(=O)[C@H](c2cccs2)[C@H]1B(O)O:

Energy above the relaxed shape: 0.1755 hartree

atom	x (bohr)	y (bohr)	z (bohr)	Fx (hartree/bohr)	Fy (hartree/bohr)	Fz (hartree/bohr)
O1	6.307	-0.395	-2.769	-0.0561	0.0423	0.0096
C2	4.361	0.599	-1.889	-0.0004	-0.0336	0.0676
N3	4.306	2.519	0.151	-0.0075	-0.0915	-0.1026
C4	2.229	2.863	1.342	-0.1327	0.1263	0.0413
O5	1.715	4.952	2.651	0.0285	-0.1074	-0.0428
C6	-0.089	1.105	0.062	0.0851	0.0432	-0.0372
C7	-1.361	-0.148	2.037	-0.1340	0.0242	0.0159
C8	-4.186	0.515	2.380	0.1105	-0.1092	0.0934
C9	-4.970	-1.129	4.728	-0.0208	0.0600	-0.0915
C10	-3.094	-2.561	5.504	0.0123	-0.0163	0.0337
S11	-0.205	-2.172	4.258	0.0052	0.0083	-0.0197
C12	1.563	-0.496	-1.781	0.0182	0.0150	-0.0372
B13	0.827	-0.854	-4.806	-0.1336	0.0490	0.1081
O14	2.423	-1.378	-6.455	0.0035	-0.0201	-0.0953
O15	-1.872	-0.190	-5.217	0.0985	0.0164	0.1174
H16	5.863	3.119	0.580	0.1005	0.0528	0.0348
H17	-1.340	2.318	-1.097	0.0076	-0.0014	0.0162
H18	-5.398	1.497	1.234	-0.0198	0.0264	-0.0279
H19	-6.948	-1.294	5.212	0.0040	0.0004	0.0085
H20	-3.180	-3.763	7.077	-0.0028	-0.0169	0.0175
H21	1.721	-2.248	-0.794	0.0107	-0.0225	-0.0034
H22	4.032	-1.457	-5.852	0.0634	-0.0073	0.0186
H23	-2.272	-0.734	-6.707	-0.0403	-0.0381	-0.1250

N[C@H](COC(F)(F)F)c1cccs1:

Energy above the relaxed shape: 0.0068 hartree

atom	x (bohr)	y (bohr)	z (bohr)	Fx (hartree/bohr)	Fy (hartree/bohr)	Fz (hartree/bohr)
N1	2.594	-2.063	-1.854	0.0038	-0.0023	-0.0169
C2	0.602	-0.192	-1.356	0.0225	0.0183	-0.0180
C3	1.474	1.424	0.871	-0.0052	-0.0083	0.0018
O4	3.778	2.691	0.153	-0.0120	-0.0065	-0.0117
C5	4.945	3.937	1.969	-0.0074	0.0162	0.0144
F6	3.426	5.703	3.115	0.0099	-0.0185	-0.0049
F7	5.808	2.384	3.778	-0.0015	0.0089	-0.0014
F8	6.842	5.197	0.973	0.0066	-0.0023	0.0008
C9	-1.845	-1.440	-0.845	-0.0029	-0.0034	0.0077
C10	-4.223	-0.606	-1.393	-0.0019	0.0173	-0.0156
C11	-6.169	-2.206	-0.483	-0.0076	0.0091	-0.0038
C12	-5.158	-4.193	0.819	-0.0379	-0.0246	0.0119
S13	-1.992	-4.187	0.867	0.0171	-0.0030	0.0031
H14	4.304	-1.178	-2.224	-0.0186	-0.0063	0.0042
H15	2.099	-3.022	-3.480	0.0067	0.0057	0.0137
H16	0.339	1.103	-3.014	-0.0007	-0.0064	0.0125
H17	1.836	0.189	2.487	0.0004	0.0021	-0.0010
H18	0.034	2.806	1.337	-0.0001	0.0030	0.0011
H19	-4.526	1.125	-2.507	-0.0001	-0.0107	0.0074
H20	-8.185	-1.831	-0.839	0.0139	-0.0062	0.0056
H21	-6.247	-5.757	1.734	0.0149	0.0179	-0.0109

NCCC(=S)c1ccco1:

Energy above the relaxed shape: 0.0518 hartree

atom	x (bohr)	y (bohr)	z (bohr)	Fx (hartree/bohr)	Fy (hartree/bohr)	Fz (hartree/bohr)
N1	-0.921	-2.554	-4.827	-0.0166	0.0461	-0.0005
C2	0.592	-0.448	-3.935	0.0089	-0.0689	0.0478
C3	2.477	-1.058	-1.745	-0.0430	-0.0239	0.0326
C4	0.801	-1.892	0.674	0.0691	0.0457	-0.0767
S5	0.347	-4.699	1.387	-0.0150	-0.0690	0.0175
C6	-0.012	0.172	1.980	-0.0599	0.0921	0.0824
C7	-1.572	0.452	4.146	0.0053	-0.0483	-0.0157
C8	-1.952	3.045	4.716	-0.0216	-0.0369	0.0433
C9	-0.543	4.340	3.138	0.0298	-0.0141	-0.0753
O10	0.564	2.664	1.302	-0.0016	0.0124	0.0182
H11	0.208	-3.880	-5.299	0.0305	-0.0463	-0.0165
H12	-2.040	-3.201	-3.469	-0.0092	-0.0059	0.0119
H13	-0.612	0.921	-3.365	-0.0341	0.0493	0.0165
H14	1.782	0.149	-5.268	0.0363	0.0281	-0.0649
H15	3.662	-2.673	-2.110	0.0029	-0.0054	-0.0089
H16	3.646	0.526	-1.250	0.0019	0.0095	0.0006
H17	-2.330	-1.276	5.106	0.0057	0.0252	-0.0076
H18	-3.106	3.644	6.313	0.0068	0.0046	-0.0095
H19	-0.369	6.269	2.570	0.0037	0.0056	0.0045

C#CC/C=C\[C@H](C=O)CC(=O)O:

Energy above the relaxed shape: 0.0534 hartree

atom	x (bohr)	y (bohr)	z (bohr)	Fx (hartree/bohr)	Fy (hartree/bohr)	Fz (hartree/bohr)
C1	0.992	5.836	-5.522	0.0019	-0.0358	0.0147
C2	1.093	3.720	-4.695	-0.0009	-0.0304	0.0021
C3	1.215	1.066	-3.647	0.0553	0.0574	0.0179
C4	2.637	1.263	-1.094	-0.0159	-0.0054	-0.0309
C5	1.630	0.910	1.143	-0.0081	-0.0254	0.0331
C6	-1.069	0.136	1.751	0.0169	0.0019	-0.0055
C7	-1.974	2.056	3.444	-0.0796	-0.0046	0.1326
O8	-3.010	1.573	5.677	0.0515	0.0179	-0.0994
C9	-1.428	-2.420	2.877	0.0903	-0.0582	0.0062
C10	-0.827	-4.513	0.815	-0.0289	0.0119	0.1119
O11	-1.269	-4.075	-1.274	-0.0004	-0.0014	-0.0945
O12	-0.360	-6.839	1.866	0.0035	0.0306	0.0010
H13	0.899	7.581	-6.311	-0.0018	0.0385	-0.0153
H14	2.237	-0.188	-4.852	0.0104	-0.0037	-0.0124
H15	-0.540	0.304	-3.462	-0.0515	-0.0183	0.0087
H16	4.586	1.743	-1.171	0.0129	0.0039	-0.0048
H17	2.785	0.912	2.865	0.0013	0.0058	-0.0092
H18	-2.176	0.347	0.080	-0.0105	-0.0016	-0.0166
H19	-2.070	4.003	2.910	0.0075	0.0138	-0.0097
H20	-3.196	-2.833	3.679	-0.0252	0.0001	0.0073
H21	0.075	-2.927	4.431	-0.0299	0.0200	-0.0222
H22	-0.369	-7.975	0.487	0.0013	-0.0168	-0.0150